Reaction enthalpies from bond strengths (calculated, gas phase, 298.15 K, bond dissociation enthalpies in kcal/mol, from a machine-learned potential, ±0.5 kcal/mol)

C#Cc1ccncn1 + BrBr → Br + BrC#Cc1ccncn1
Broken: H-C in C#Cc1ccncn1 133.9, Br-Br in BrBr 46.0
Formed: H-Br in Br 87.2, C-Br in BrC#Cc1ccncn1 96.5
ΔH = 179.9 - 183.7 = -3.8 kcal/mol

C#Cc1nccc(Br)n1 + CCl → CBr + C#Cc1nccc(Cl)n1
Broken: Br-C in C#Cc1nccc(Br)n1 76.5, C-Cl in CCl 83.6
Formed: Br-C in CBr 70.2, C-Cl in C#Cc1nccc(Cl)n1 91.9
ΔH = 160.1 - 162.1 = -2.0 kcal/mol